# Calculated conformers (isolated molecules, atoms numbered as in the SMILES, hydrogens last, machine-learned potential, ±0.4 kJ/mol)

## CP(C)COCOCS

conformer	shape	ΔE (kJ/mol)
1	C1-P2-C4-O5 -49°; P2-C4-O5-C6 -177°; C4-O5-C6-O7 69°; O5-C6-O7-C8 64°; C6-O7-C8-S9 71°	0.0
2	C1-P2-C4-O5 53°; P2-C4-O5-C6 -174°; C4-O5-C6-O7 68°; O5-C6-O7-C8 56°; C6-O7-C8-S9 62°	1.5
3	C1-P2-C4-O5 -51°; P2-C4-O5-C6 169°; C4-O5-C6-O7 67°; O5-C6-O7-C8 71°; C6-O7-C8-S9 -90°	3.1
4	C1-P2-C4-O5 173°; P2-C4-O5-C6 -180°; C4-O5-C6-O7 68°; O5-C6-O7-C8 64°; C6-O7-C8-S9 70°	6.3
5	C1-P2-C4-O5 -49°; P2-C4-O5-C6 -175°; C4-O5-C6-O7 67°; O5-C6-O7-C8 65°; C6-O7-C8-S9 175°	10.0

## COc1ncnnc1OCC(C)=O

conformer	shape	ΔE (kJ/mol)
1	C1-O2-C3-N4 1°; N7-C8-O9-C10 -6°; C8-O9-C10-C11 -69°; O9-C10-C11-C12 167°	0.0
2	C1-O2-C3-N4 0°; N7-C8-O9-C10 5°; C8-O9-C10-C11 -78°; O9-C10-C11-C12 -10°	2.8
3	C1-O2-C3-N4 0°; N7-C8-O9-C10 0°; C8-O9-C10-C11 -176°; O9-C10-C11-C12 11°	4.2